# Geometry and vibrations, calculated (gas phase, Å, at the energy minimum)

## CO[C@H](C)CCC1CC1, C8H16O

Harmonic vibrations (cm^-1): 55, 77, 99, 114, 183, 207, 237, 265, 302, 336, 371, 451, 492, 548, 766, 777, 807, 833, 865, 904, 938, 956, 988, 1035, 1046, 1074, 1080, 1123, 1132, 1139, 1162, 1183, 1189, 1206, 1226, 1232, 1274, 1292, 1344, 1351, 1389, 1410, 1418, 1431, 1472, 1475, 1480, 1493, 1493, 1502, 1512, 1517, 1523, 2992, 2997, 3025, 3034, 3040, 3057, 3070, 3083, 3118, 3123, 3131, 3138, 3140, 3146, 3225, 3238
Zero-point energy: 6.220 eV
Entropy at 298.15 K (vibrations below 60 cm^-1 counted as 60): 422.6 J/(mol K)
Rotational constants (GHz): 2.517, 1.011, 0.835

25
CO[C@H](C)CCC1CC1 C8H16O
C 2.502 -0.655 -0.053
O 1.490 0.061 -0.720
C 0.321 -0.712 -0.965
C 0.539 -1.711 -2.089
C -0.789 0.266 -1.306
C -1.061 1.308 -0.226
C -1.503 0.715 1.086
C -1.398 1.538 2.337
C -0.476 0.368 2.128
H 2.125 -1.093 0.878
H 2.920 -1.454 -0.669
H 3.293 0.052 0.183
H 0.063 -1.247 -0.043
H 0.805 -1.185 -3.005
H 1.332 -2.419 -1.854
H -0.372 -2.281 -2.267
H -1.698 -0.309 -1.501
H -0.523 0.768 -2.240
H -1.827 1.998 -0.588
H -0.156 1.895 -0.061
H -2.359 0.053 1.030
H -2.175 1.443 3.080
H -0.978 2.529 2.242
H 0.554 0.584 1.884
H -0.630 -0.510 2.737

## O=C(Oc1cccc2c1[C@H](CCO)[C@@H]2Cl)c1cccc2nnoc12, C17H13ClN2O4

Harmonic vibrations (cm^-1): 18, 28, 35, 56, 73, 79, 110, 114, 130, 141, 167, 181, 220, 244, 249, 267, 282, 287, 308, 368, 385, 422, 452, 479, 494, 516, 524, 546, 569, 577, 596, 606, 652, 658, 670, 696, 724, 750, 762, 768, 779, 807, 829, 841, 883, 885, 919, 929, 954, 962, 968, 988, 1002, 1016, 1042, 1055, 1072, 1079, 1090, 1117, 1146, 1162, 1170, 1185, 1204, 1217, 1227, 1248, 1260, 1264, 1278, 1278, 1286, 1309, 1324, 1342, 1373, 1377, 1398, 1447, 1455, 1474, 1482, 1491, 1511, 1530, 1533, 1644, 1647, 1655, 1660, 1805, 3022, 3048, 3066, 3087, 3105, 3120, 3189, 3202, 3204, 3212, 3213, 3225, 3850
Zero-point energy: 7.460 eV
Entropy at 298.15 K (vibrations below 60 cm^-1 counted as 60): 615.1 J/(mol K)
Rotational constants (GHz): 0.471, 0.133, 0.125

37
O=C(Oc1cccc2c1[C@H](CCO)[C@@H]2Cl)c1cccc2nnoc12 C17H13ClN2O4
O -1.594 1.207 -0.732
C -0.930 1.079 0.258
O 0.425 1.078 0.282
C 1.053 1.100 -0.959
C 1.880 2.168 -1.285
C 2.548 2.207 -2.514
C 2.398 1.199 -3.468
C 1.576 0.149 -3.100
C 0.939 0.073 -1.871
C 0.297 -1.272 -2.146
C 0.817 -2.435 -1.317
C 0.593 -2.237 0.166
O -0.793 -1.978 0.388
C 0.914 -1.113 -3.596
Cl 1.980 -2.405 -4.201
C -1.486 0.954 1.627
C -2.822 1.268 1.839
C -3.430 1.180 3.101
C -2.717 0.753 4.207
C -1.381 0.423 3.994
N -0.419 -0.057 4.871
N 0.653 -0.247 4.275
O 0.494 0.116 2.860
C -0.772 0.522 2.750
H 1.999 2.973 -0.574
H 3.184 3.054 -2.727
H 2.902 1.251 -4.422
H -0.792 -1.254 -2.144
H 0.332 -3.354 -1.647
H 1.889 -2.552 -1.482
H 1.191 -1.397 0.530
H 0.906 -3.135 0.703
H -0.966 -2.072 1.326
H 0.164 -0.955 -4.365
H -3.396 1.591 0.982
H -4.471 1.447 3.202
H -3.163 0.671 5.186

## COCSC[S@](C)=O, C4H10O2S2

Harmonic vibrations (cm^-1): 52, 62, 96, 142, 169, 204, 226, 230, 300, 336, 390, 452, 473, 627, 693, 699, 766, 811, 936, 954, 967, 997, 1105, 1138, 1154, 1184, 1215, 1226, 1314, 1328, 1338, 1422, 1456, 1471, 1473, 1492, 1500, 1520, 3012, 3028, 3041, 3061, 3080, 3129, 3148, 3152, 3160, 3162
Zero-point energy: 3.899 eV
Entropy at 298.15 K (vibrations below 60 cm^-1 counted as 60): 425.4 J/(mol K)
Rotational constants (GHz): 3.086, 0.774, 0.710

18
COCSC[S@](C)=O C4H10O2S2
C 2.770 0.744 -1.379
O 1.680 1.348 -0.708
C 0.441 0.886 -1.153
S 0.057 -0.817 -0.622
C -0.062 -0.511 1.142
S -1.672 0.121 1.717
C -2.652 -1.303 1.244
O -2.065 1.222 0.806
H 2.785 -0.334 -1.213
H 3.674 1.189 -0.976
H 2.715 0.940 -2.453
H -0.323 1.540 -0.747
H 0.385 0.857 -2.244
H 0.142 -1.432 1.688
H 0.675 0.240 1.425
H -2.519 -1.479 0.178
H -3.685 -1.047 1.462
H -2.347 -2.165 1.835

## C1CC[C@H]2C[C@@H]3COCC[C@H]3SC[C@@H]2C1, C13H22OS

Harmonic vibrations (cm^-1): 33, 96, 120, 128, 205, 209, 235, 268, 277, 323, 340, 351, 358, 387, 398, 438, 462, 470, 522, 555, 598, 632, 697, 757, 792, 817, 826, 850, 874, 890, 910, 916, 939, 957, 974, 991, 1027, 1037, 1065, 1072, 1078, 1095, 1109, 1109, 1116, 1140, 1154, 1159, 1188, 1199, 1222, 1228, 1247, 1256, 1257, 1280, 1296, 1298, 1312, 1323, 1327, 1335, 1341, 1360, 1370, 1375, 1379, 1382, 1388, 1391, 1397, 1406, 1414, 1421, 1474, 1480, 1483, 1491, 1492, 1495, 1498, 1508, 1510, 2962, 2976, 2978, 2999, 3002, 3012, 3014, 3015, 3017, 3021, 3039, 3042, 3054, 3059, 3062, 3065, 3073, 3078, 3092, 3093, 3110, 3112
Zero-point energy: 9.141 eV
Entropy at 298.15 K (vibrations below 60 cm^-1 counted as 60): 471.7 J/(mol K)
Rotational constants (GHz): 1.110, 0.338, 0.285

37
C1CC[C@H]2C[C@@H]3COCC[C@H]3SC[C@@H]2C1 C13H22OS
C -0.780 1.843 -3.261
C -0.684 2.800 -2.079
C -1.213 2.148 -0.807
C -0.490 0.836 -0.502
C -0.981 0.261 0.825
C -0.205 -0.914 1.452
C -0.345 -0.782 2.972
O 0.289 -1.813 3.692
C 1.684 -1.786 3.456
C 1.983 -2.016 1.987
C 1.282 -0.979 1.108
S 1.662 -1.396 -0.640
C 0.034 -1.476 -1.424
C -0.629 -0.124 -1.684
C -0.084 0.523 -2.955
H -1.835 1.649 -3.478
H -0.352 2.298 -4.155
H 0.364 3.078 -1.927
H -1.230 3.720 -2.288
H -1.104 2.829 0.040
H -2.285 1.949 -0.916
H 0.577 1.067 -0.404
H -2.033 -0.025 0.725
H -0.965 1.086 1.546
H -0.660 -1.868 1.178
H -1.398 -0.805 3.250
H 0.069 0.189 3.280
H 2.092 -0.820 3.786
H 2.119 -2.570 4.071
H 3.060 -1.987 1.813
H 1.631 -3.010 1.704
H 1.720 0.006 1.297
H -0.606 -2.132 -0.839
H 0.226 -1.988 -2.369
H -1.701 -0.316 -1.834
H -0.201 -0.168 -3.793
H 0.991 0.690 -2.826

## C=C[C@H](C)OC/C=C/[N+](=O)[O-], C7H11NO3

Harmonic vibrations (cm^-1): 23, 50, 70, 92, 126, 159, 217, 232, 242, 246, 325, 339, 410, 507, 536, 597, 681, 708, 772, 850, 858, 919, 953, 969, 978, 1001, 1014, 1022, 1049, 1109, 1161, 1183, 1211, 1255, 1269, 1300, 1311, 1346, 1355, 1394, 1412, 1434, 1464, 1494, 1504, 1506, 1588, 1693, 1718, 2977, 2993, 3016, 3049, 3132, 3140, 3141, 3154, 3198, 3237, 3278
Zero-point energy: 4.833 eV
Entropy at 298.15 K (vibrations below 60 cm^-1 counted as 60): 457.5 J/(mol K)
Rotational constants (GHz): 2.620, 0.416, 0.378

22
C=C[C@H](C)OC/C=C/[N+](=O)[O-] C7H11NO3
C 0.059 -1.635 -2.810
C -0.314 -1.610 -1.532
C 0.623 -1.338 -0.394
C 0.667 -2.489 0.588
O 0.195 -0.198 0.352
C 0.344 1.008 -0.352
C -0.153 2.141 0.472
C -0.675 1.988 1.681
N -1.143 3.148 2.425
O -1.065 4.257 1.915
O -1.592 2.919 3.541
H -0.644 -1.855 -3.601
H 1.085 -1.445 -3.096
H -1.346 -1.797 -1.255
H 1.626 -1.144 -0.794
H -0.326 -2.664 0.998
H 1.004 -3.396 0.089
H 1.346 -2.258 1.406
H -0.205 0.987 -1.300
H 1.400 1.181 -0.601
H -0.085 3.137 0.055
H -0.801 1.063 2.214

## COC(=O)C/N=C/CC(C)C, C8H15NO2

Harmonic vibrations (cm^-1): 25, 30, 61, 83, 90, 151, 182, 219, 238, 258, 264, 315, 341, 361, 393, 424, 458, 568, 627, 733, 822, 883, 911, 937, 956, 977, 989, 1000, 1044, 1054, 1109, 1152, 1186, 1188, 1202, 1216, 1234, 1257, 1263, 1301, 1370, 1379, 1387, 1407, 1409, 1429, 1478, 1479, 1486, 1496, 1497, 1501, 1508, 1513, 1519, 1730, 1803, 2984, 2988, 3011, 3026, 3027, 3030, 3067, 3092, 3098, 3104, 3111, 3122, 3126, 3150, 3182
Zero-point energy: 6.138 eV
Entropy at 298.15 K (vibrations below 60 cm^-1 counted as 60): 477.7 J/(mol K)
Rotational constants (GHz): 2.653, 0.445, 0.394

26
COC(=O)C/N=C/CC(C)C C8H15NO2
C 3.275 -2.612 2.107
O 2.134 -1.910 2.616
C 1.500 -1.156 1.708
O 1.831 -1.072 0.554
C 0.358 -0.388 2.338
N -0.723 -0.238 1.389
C -0.779 0.866 0.767
C -1.790 1.133 -0.296
C -1.140 1.327 -1.671
C -2.187 1.774 -2.683
C -0.445 0.052 -2.131
H 2.973 -3.293 1.316
H 4.006 -1.910 1.714
H 3.681 -3.158 2.951
H 0.011 -0.926 3.216
H 0.776 0.574 2.664
H -0.056 1.668 0.971
H -2.347 2.038 -0.035
H -2.492 0.298 -0.328
H -0.389 2.120 -1.580
H -1.739 1.928 -3.664
H -2.666 2.704 -2.377
H -2.962 1.012 -2.785
H 0.026 0.201 -3.103
H 0.318 -0.275 -1.426
H -1.173 -0.755 -2.231